Relaxed molecules, calculated positions (Å). Atoms in no particular order

atom x y z
H1 1.235 0.954 -1.169
N2 -0.584 -1.156 0.553
O3 0.486 -1.651 1.265
H4 0.109 -2.420 1.702
H5 1.834 -0.115 0.145
O6 -1.049 1.309 -1.711
C7 1.051 0.557 -0.181
N8 -1.377 0.470 -0.882
O9 -2.507 0.092 -0.656
C10 -0.262 -0.116 -0.105
Br11 1.065 2.076 1.038

SMILES: O=[N+]([O-])/C(CBr)=N/O

---

atom x y z
H1 -1.239 -2.131 0.759
C2 -1.554 -1.179 -1.262
C3 2.270 0.692 3.378
O4 -0.093 0.467 -0.865
C5 1.409 0.323 2.261
C6 0.699 0.020 1.333
H7 -0.117 0.668 -3.578
H8 -2.278 -1.790 -1.769
H9 2.135 -0.001 4.206
C10 -1.013 -1.354 0.050
C11 -0.133 -0.335 0.248
F12 -1.993 -0.002 -3.849
C13 -0.961 -0.067 -1.759
C14 -1.073 0.652 -3.056
H15 2.036 1.694 3.730
H16 -1.413 1.677 -2.906
H17 3.318 0.667 3.081

SMILES: CC#Cc1ccc(CF)o1

---

atom x y z
C1 -0.053 -1.762 1.155
H2 1.902 0.402 -0.051
H3 -0.199 -0.387 -2.509
C4 0.866 0.235 0.253
H5 0.187 -1.176 3.221
H6 -1.543 1.587 0.744
C7 0.719 0.403 1.790
H8 -1.735 0.120 -0.237
H9 0.522 2.968 0.401
C10 -0.347 -1.465 -2.473
H11 -1.329 -1.718 -2.080
O12 0.440 -3.568 -1.096
C13 -1.346 1.136 -0.239
S14 0.877 -2.179 -1.370
H15 1.643 2.464 -0.881
C16 0.596 2.480 -0.582
H17 -0.365 -2.796 1.210
H18 -0.197 -1.924 -3.448
N19 0.065 1.129 -0.587
H20 -1.203 -0.469 2.423
H21 0.314 1.380 2.056
H22 0.043 3.085 -1.298
C23 -0.161 -0.765 2.274
H24 -1.892 1.712 -0.986
C25 0.487 -1.216 0.065
H26 1.704 0.325 2.247

SMILES: CN(C)[C@H]1CCC=C1[S@](C)=O

---

atom x y z
F1 0.854 -0.228 5.195
N2 0.762 -0.915 -0.803
C3 -0.998 -0.278 -2.360
C4 0.228 -0.011 -1.753
H5 1.096 -2.129 3.511
H6 -0.177 0.115 0.731
C7 -0.289 -0.383 4.530
F8 -1.072 0.643 4.781
C9 0.712 -1.468 2.750
C10 -1.505 0.584 -3.324
H11 1.001 2.864 -3.397
C12 0.456 1.983 -3.096
H13 1.915 1.307 -1.671
C14 0.461 -0.714 0.421
H15 -1.549 -1.163 -2.075
C16 0.956 1.115 -2.131
H17 1.607 -2.420 1.138
O18 -0.093 -0.438 3.194
F19 -1.253 2.535 -4.608
C20 0.975 -1.603 1.451
H21 -2.455 0.399 -3.803
C22 -0.767 1.700 -3.673
F23 -0.865 -1.491 4.995

SMILES: Fc1ccc(/N=C/C=C\OC(F)(F)F)cc1